Enthalpies of isomers of C10H18O3 (calculated, isolated molecules, 298.15 K, from a machine-learned potential, ±0.2 kcal/mol)

isomer,ΔH relative to the lowest isomer listed (kcal/mol)
COC(=O)[C@@H]1CO[C@@H](C(C)(C)C)C1,0.0
COC(=O)[C@@H]1CO[C@H](C(C)(C)C)C1,0.3